# Bond lengths and angles (computed, isolated molecules, atoms numbered as in the SMILES, hydrogens last)

## CSC/C=C\C(=O)CC(F)(F)F

bond    length (Å)
C1-S2   1.800
S2-C3   1.817
C3-C4   1.488
C4=C5   1.344
C5-C6   1.476
C6=O7   1.215
C6-C8   1.526
C8-C9   1.508
C9-F10  1.341
C9-F11  1.336
C9-F12  1.336

angle       value (degrees)
C1-S2-C3    99.5
S2-C3-C4    108.7
C3-C4-C5    127.8
C4-C5-C6    126.0
C5-C6-O7    124.8
C5-C6-C8    116.1
O7-C6-C8    119.1
C6-C8-C9    112.2
C8-C9-F10   112.1
C8-C9-F11   111.7
C8-C9-F12   111.0
F10-C9-F11  107.1
F10-C9-F12  107.2
F11-C9-F12  107.5

## CSC/C=C/C(=O)CC1CC1

bond     length (Å)
C1-S2    1.800
S2-C3    1.815
C3-C4    1.488
C4=C5    1.338
C5-C6    1.479
C6=O7    1.218
C6-C8    1.514
C8-C9    1.513
C9-C10   1.502
C10-C11  1.505
C11-C9   1.501

angle       value (degrees)
C1-S2-C3    99.3
S2-C3-C4    110.5
C3-C4-C5    123.8
C4-C5-C6    124.6
C5-C6-O7    119.6
C5-C6-C8    119.5
O7-C6-C8    120.8
C6-C8-C9    110.9
C8-C9-C10   118.2
C8-C9-C11   119.0
C10-C9-C11  60.2
C9-C10-C11  59.9
C10-C11-C9  59.9

## CSC/C=C/C(=O)CCN

bond    length (Å)
C1-S2   1.799
S2-C3   1.815
C3-C4   1.487
C4=C5   1.337
C5-C6   1.485
C6=O7   1.217
C6-C8   1.511
C8-C9   1.515
C9-N10  1.461

angle      value (degrees)
C1-S2-C3   99.4
S2-C3-C4   111.1
C3-C4-C5   124.0
C4-C5-C6   121.5
C5-C6-O7   122.0
C5-C6-C8   116.0
O7-C6-C8   122.0
C6-C8-C9   113.2
C8-C9-N10  109.8